**Calculated reaction thermochemistry (isolated molecules, 298.15 K, ±3 kJ/mol)**

| reaction | reaction enthalpy (kJ/mol) |
| --- | --- |
| CC(=O)Nc1cncc(S)c1 + ClCl → CC(=O)Nc1cncc(S)c1Cl + Cl | -117.7 |
| CC(=O)Nc1cncc(S)c1 + C → CC + O=CNc1cncc(S)c1 | 37.4 |
| CC(=O)Nc1cncc(S)c1 + ClCl → CC(=O)Nc1cnc(Cl)c(S)c1 + Cl | -127.3 |
| CC(=O)Nc1cncc(S)c1 + ClCl → O=C(CCl)Nc1cncc(S)c1 + Cl | -111.5 |
| CC(=O)Nc1cncc(S)c1 + O[N+](=O)[O-] → CC(=O)Nc1cc(S)cnc1[N+](=O)[O-] + O | -125.1 |
| CC(=O)Nc1cncc(S)c1 + O[N+](=O)[O-] → CC(=O)Nc1cnc([N+](=O)[O-])c(S)c1 + O | -112.1 |
| CC(=O)Nc1cncc(S)c1 + O → CC(=O)O + Nc1cncc(S)c1 | 5.5 |
| CN(C)c1cccnc1S(C)(=O)=O + ClCl → CN(C)c1ccc(Cl)nc1S(C)(=O)=O + Cl | -122.8 |
| CN(C)c1cccnc1S(C)(=O)=O + ClCl → CN(C)c1cc(Cl)cnc1S(C)(=O)=O + Cl | -119.7 |
| CN(C)c1cccnc1S(C)(=O)=O + O[N+](=O)[O-] → CN(C)c1cc([N+](=O)[O-])cnc1S(C)(=O)=O + O | -116.1 |
| CN(C)c1cccnc1S(C)(=O)=O + ClCl → CN(C)c1cccnc1S(=O)(=O)CCl + Cl | -92.1 |
| CN(C)c1cccnc1S(C)(=O)=O + O[N+](=O)[O-] → CN(C)c1c([N+](=O)[O-])ccnc1S(C)(=O)=O + O | -93.4 |
| CN(C)c1cccnc1S(C)(=O)=O + ClCl → CN(CCl)c1cccnc1S(C)(=O)=O + Cl | -144.5 |